Deprotonation enthalpies, calculated (isolated molecules, 298.15 K, ±0.4 kcal/mol)

OC1=CCC1:

ion formed: atom; deprotonation enthalpy (kcal/mol)
[O-]C1=CCC1: O; 351.7

OCC1=CCC1:

[O-]CC1=CCC1: O; 374.4

OCCC1C=C(Br)C1:

[O-]CCC1C=C(Br)C1: O; 369.2

OCCC1C=CC1:

[O-]CCC1C=CC1: O; 374.2

SC1=CC(Br)C1:

[S-]C1=CC(Br)C1: S; 329.1

SC1=CC(C2CO2)C1:

[S-]C1=CC(C2CO2)C1: S; 336.8